# Computed reaction energies (isolated molecules, 298.15 K, machine-learned potential, ±0.7 kcal/mol)

reaction	type	ΔH (kcal/mol)	Gibbs energy of reaction (kcal/mol)	log10 K
CC(=O)OC(N)C(=O)NCCN + C → CCNC(=O)C(N)OC(C)=O + CN	exchange of groups with methane	5.3	2.3	-1.7
CC(=O)OC(N)C(=O)NCCN + ClCl → CC(=O)OC(N)C(=O)NC(Cl)CN + Cl	chlorination of a saturated carbon	-30.0	-30.1	22.1
CC(=O)OC(N)C(=O)NCF + ClCl → CC(=O)OC(N)(Cl)C(=O)NCF + Cl	chlorination of a saturated carbon	-28.0	-26.7	19.6
CC(=O)OC(N)C(=O)NCF + O → CC(=O)O + NC(O)C(=O)NCF	hydrolysis of the C(=O)-O bond	-1.4	-2.9	2.2
CC(=O)OC(N)C(=O)NCN + O → CC(=O)OC(N)C(=O)O + NCN	hydrolysis of the C(=O)-N bond	10.6	10.3	-7.5
CC(=O)OC(N)C(=O)NCN + ClCl → NCNC(=O)C(N)OC(=O)CCl + Cl	chlorination of a saturated carbon	-21.5	-20.3	14.9
CC(=O)OC(N)C(=O)NCN(C)C + ClCl → CC(=O)OC(N)C(=O)NC(Cl)N(C)C + Cl	chlorination of a saturated carbon	-31.8	-31.9	23.4
CC(=O)OC(N)C(=O)NCN(C)C + O → CC(=O)O + CN(C)CNC(=O)C(N)O	hydrolysis of the C(=O)-O bond	-0.5	-2.7	2.0
CC(=O)OC(N)C(=O)NCO + ClCl → CC(=O)OC(N)(Cl)C(=O)NCO + Cl	chlorination of a saturated carbon	-27.5	-26.7	19.6
CC(=O)OC(N)C(=O)NCO → CC(=O)OC(N)C(=O)NC=O + [H][H]	loss of hydrogen from the alcohol	9.6	1.5	-1.1
CC(=O)OC(N)C(=O)NCS + C → CC(=O)OC(C)N + O=CNCS	exchange of groups with methane	5.8	3.1	-2.2
CC(=O)OC(N)C(=O)NCS + ClCl → CC(=O)OC(N)C(=O)NC(S)Cl + Cl	chlorination of a saturated carbon	-27.5	-26.8	19.6
CC(=O)OCNC(=O)C(N)C#N + O → CC(=O)O + N#CC(N)C(=O)NCO	hydrolysis of the C(=O)-O bond	2.4	0.9	-0.7
CC(=O)OCNC(=O)C(N)C#N + C → C#N + CC(=O)OCNC(=O)C(C)N	exchange of groups with methane	3.3	2.9	-2.1
CC(=O)OCNC(=O)C(N)C(F)(F)F + C → CC(=O)OCNC(=O)C(C)N + FC(F)F	exchange of groups with methane	4.3	1.9	-1.4
CC(=O)OCNC(=O)C(N)C(F)(F)F + ClCl → NC(C(=O)NCOC(=O)CCl)C(F)(F)F + Cl	chlorination of a saturated carbon	-20.3	-19.5	14.3
CC(=O)OCNC(=O)C(N)C(N)=O + O → CC(=O)O + NC(=O)C(N)C(=O)NCO	hydrolysis of the C(=O)-O bond	0.4	-1.1	0.8
CC(=O)OCNC(=O)C(N)C(N)=O + O → CC(=O)OCNC(=O)C(N)C(=O)O + N	hydrolysis of the C(=O)-N bond	1.7	2.3	-1.7
CC(=O)OCNC(=O)C(N)CN + C → CC(=O)OCNC(=O)C(C)N + CN	exchange of groups with methane	6.6	4.2	-3.1
CC(=O)OCNC(=O)C(N)CN + ClCl → CC(=O)OC(Cl)NC(=O)C(N)CN + Cl	chlorination of a saturated carbon	-26.0	-25.3	18.5
CC(=O)OCNC(=O)C(N)Cl + O → CC(=O)OCNC(=O)C(N)O + Cl	exchange of chlorine for hydroxyl	-1.0	-0.2	0.1
CC(=O)OCNC(=O)C(N)Cl + O → CC(=O)OCN + NC(Cl)C(=O)O	hydrolysis of the C(=O)-N bond	6.6	4.5	-3.3
CC(=O)OCNC(=O)C(N)F + O → CC(=O)OCN + NC(F)C(=O)O	hydrolysis of the C(=O)-N bond	6.2	4.2	-3.1
CC(=O)OCNC(=O)C(N)F + O → CC(=O)O + NC(F)C(=O)NCO	hydrolysis of the C(=O)-O bond	2.0	0.7	-0.5